## Bonds broken and formed (computed, isolated molecules, 298.15 K, bond dissociation enthalpies in kJ/mol, ±2 kJ/mol)

CCC1CC(Cl)CO1 + ClCl (chlorine) → Cl (hydrogen chloride) + CC(Cl)C1CC(Cl)CO1
Broken: H-C in CCC1CC(Cl)CO1 418, Cl-Cl in ClCl (chlorine) 242
Formed: H-Cl in Cl (hydrogen chloride) 431, C-Cl in CC(Cl)C1CC(Cl)CO1 360
ΔH = 660 - 791 = -131 kJ/mol